**Conformers of CNc1ccc(C(F)F)nc1/C=C\c1cnsc1, calculated (gas phase, atoms numbered as in the SMILES, hydrogens last, from a machine-learned potential, ±0.1 kcal/mol)**

conformer	shape	energy above the lowest (kcal/mol)
1	C1-N2-C3-C4 20°; C5-C6-C7-F8 41°; N10-C11-C12-C13 -121°; C12-C13-C14-C15 -149°	0.00
2	C1-N2-C3-C4 18°; C5-C6-C7-F8 53°; N10-C11-C12-C13 -120°; C12-C13-C14-C15 -152°	0.02
3	C1-N2-C3-C4 -11°; C5-C6-C7-F8 -66°; N10-C11-C12-C13 -127°; C12-C13-C14-C15 -168°	0.28
4	C1-N2-C3-C4 -12°; C5-C6-C7-F8 -84°; N10-C11-C12-C13 43°; C12-C13-C14-C15 27°	1.15
5	C1-N2-C3-C4 10°; C5-C6-C7-F8 -37°; N10-C11-C12-C13 -40°; C12-C13-C14-C15 -26°	1.16